**Geometry, calculated (isolated molecules, Å, at the energy minimum)**

27
C9H15NO2
C 0.12 -1.04 1.11
H -0.57 1.99 -3.57
H -0.05 0.36 -1.90
H 0.27 1.69 0.83
C 0.65 -2.36 1.61
H 0.16 -3.83 2.64
C -1.00 2.61 -2.79
H -2.34 -0.16 -1.16
C -1.02 2.20 -1.52
H 2.79 -0.74 1.69
C -1.01 -1.29 0.10
N 2.24 0.09 1.51
O 1.73 -2.83 1.36
H 1.64 -0.75 -0.35
H -1.46 2.84 -0.76
C -1.56 0.03 -0.42
O -0.25 -3.00 2.38
H 1.45 1.71 -0.47
H 2.89 0.80 1.16
H -2.03 0.58 0.40
C -0.46 0.89 -1.04
C 0.65 1.11 -0.02
C 1.23 -0.19 0.50
H -0.61 -1.88 -0.73
H -0.28 -0.51 1.97
H -1.41 3.56 -3.08
H -1.79 -1.88 0.57

Structure: C=C[C@@H]1CC[C@@H](C(=O)O)[C@H](N)C1

27
C9H15NO2
C -0.35 1.03 1.66
H -0.43 -2.89 -0.34
H -0.64 0.35 2.47
C 1.09 -0.73 0.58
C 2.53 -1.07 0.16
H -1.35 1.03 -2.30
O 2.68 -2.09 -0.68
H 1.78 -2.42 -0.94
H 0.83 -1.45 1.37
C -1.22 1.97 -1.78
C 1.04 0.67 1.17
C -1.21 2.05 -0.45
C -1.34 -0.47 -0.07
H -2.38 1.07 0.99
C 0.05 -0.90 -0.54
O 3.47 -0.46 0.58
H -0.35 2.04 2.08
H -0.46 -2.37 -1.88
H -1.66 -1.18 0.70
H -1.11 2.85 -2.39
N 0.05 -2.30 -1.01
H 1.77 0.75 1.97
H 1.35 1.38 0.40
H -2.04 -0.56 -0.90
C -1.39 0.93 0.54
H -1.08 3.04 -0.00
H 0.37 -0.28 -1.38

Structure: C=C[C@@H]1CC[C@H](C(=O)O)[C@@H](N)C1

27
C9H15NO2
H -1.03 -1.84 -0.07
C -0.27 -0.32 -1.39
H -1.09 -0.40 -3.28
H 1.29 -1.39 0.60
H 1.93 0.74 1.65
N -1.40 -0.46 -2.32
O -2.10 1.92 -1.36
H 1.74 2.26 -0.33
H 0.52 1.43 -2.34
C 1.41 1.22 -0.39
H -1.51 -0.20 0.36
C -0.86 2.16 -0.93
O -0.59 3.15 -0.30
C 0.50 -0.72 0.97
H 1.39 -2.83 2.51
H 0.30 1.37 1.45
H -2.11 1.05 -1.82
C 0.10 -1.18 2.33
H 0.58 -0.92 -1.72
H 2.23 0.63 -0.80
C 0.62 -2.23 2.96
C -0.67 -0.81 -0.01
C 1.05 0.71 1.00
H 0.29 -2.51 3.95
H -1.85 -1.36 -2.21
C 0.21 1.13 -1.33
H -0.68 -0.59 2.82

Structure: C=C[C@@H]1CC[C@H](C(=O)O)[C@H](N)C1

18
C5H8F2O2S
H 2.78 1.12 -0.81
H -0.30 -2.09 -0.02
F 2.32 3.00 -0.37
S 0.97 -1.00 -2.21
C -1.48 -1.27 2.08
C 0.26 0.11 -1.25
O -2.09 -1.47 0.81
C 0.68 1.56 -1.21
F 1.74 1.30 0.87
C 1.95 1.70 -0.41
H -0.09 2.17 -0.74
H -1.68 -1.79 -1.13
H 0.87 1.91 -2.22
H -0.71 -2.02 2.26
C -1.18 -1.47 -0.21
H -2.27 -1.37 2.82
H -1.04 -0.28 2.14
O -0.72 -0.11 -0.39

Structure: COCOC(=S)CC(F)F

26
C8H17F
C -1.16 0.30 1.15
H 1.24 0.66 -2.21
C 1.75 0.07 -1.45
H 3.73 -0.01 -0.59
H 0.71 -1.75 -2.07
H -4.41 0.04 2.39
H -2.87 -0.16 3.27
H -0.69 -0.24 1.97
C 1.02 0.28 -0.13
C -2.65 -0.02 1.13
F -3.30 1.69 2.64
H 2.30 -1.54 -2.80
C 3.19 0.56 -1.34
C -0.47 -0.05 -0.15
H 1.51 -0.31 0.65
H -0.94 0.50 -0.97
H -0.61 -1.11 -0.36
H 1.14 1.33 0.17
H 3.71 0.45 -2.29
H -3.14 0.51 0.31
C -3.35 0.32 2.42
H 2.17 -2.02 -1.11
H 3.22 1.61 -1.06
C 1.73 -1.39 -1.88
H -1.03 1.36 1.37
H -2.80 -1.09 0.94

Structure: CC(C)CCCCCF

59
C18H37N2OP
H 0.94 1.61 2.45
N -0.07 1.22 -1.77
C 1.46 0.48 0.69
H -1.63 0.54 1.88
C -2.76 -1.94 3.14
C -0.65 0.15 2.17
H 1.52 0.17 -4.54
H -2.06 -2.77 3.08
C -0.09 -1.95 -3.88
H 2.77 0.95 -0.93
H -2.85 -1.49 2.15
H -0.54 0.80 -0.98
H -0.56 -0.81 1.66
H 3.15 -1.76 2.76
H 0.28 -1.58 -4.84
H -1.80 -0.73 -1.15
H 0.31 -2.02 3.77
C 0.50 -1.00 4.12
C -0.63 -0.08 3.68
C 2.02 1.47 -0.33
H -3.72 -2.34 3.43
C 0.98 2.12 -1.26
H 2.99 1.32 -2.97
H 0.30 1.44 -4.39
O 1.76 -0.56 3.65
H -3.38 0.92 3.01
C -0.68 -0.82 -3.03
H 0.74 -2.44 -3.36
C 2.26 -1.19 2.48
H -3.08 1.50 4.66
C 2.14 1.87 -3.37
H 1.23 -0.42 -2.17
H 0.46 2.90 -0.70
H 3.22 0.62 1.92
H -0.85 -2.70 -4.08
C -1.82 -0.15 -3.79
P -2.20 -0.75 4.42
C 2.63 -0.16 1.44
C 0.42 1.13 1.62
H -0.44 -1.87 -1.13
H 1.00 3.43 -2.78
C 1.07 0.89 -3.85
H 1.53 -1.89 2.08
C -1.24 -1.45 -1.75
H -1.50 0.18 -4.78
H 0.55 -1.02 5.21
H 3.29 -0.64 0.70
H -1.93 -2.26 -2.00
H -2.64 -0.85 -3.93
N 1.66 2.80 -2.35
H -2.19 0.72 -3.25
H 2.52 2.46 -4.21
C -3.36 0.63 4.07
H -0.09 1.92 1.08
H -4.36 0.33 4.36
H 2.55 2.28 0.18
H -0.49 0.89 4.18
C 0.44 0.18 -2.66
H 0.96 -0.32 0.14

Structure: CP(C)[C@@H]1CC[C@@H](C[C@H]2NCC[C@H](C(C)(C)C)N2)CCOC1